**Calculated bond strengths (gas phase, 298.15 K, some bonds left out, ±0.5 kcal/mol)**

C=CCOC(=O)C(O)C(N)=O:

| bond | radicals formed | bond dissociation enthalpy (kcal/mol) |
| --- | --- | --- |
| C-C | vinyl radical ([CH]=C) + [CH2]OC(=O)C(O)C(N)=O | 101.0 |
| C-O | allyl radical ([CH2]C=C) + NC(=O)C(O)C([O])=O | 76.1 |
| C-O | C=CC[O] + NC(=O)C(O)[C]=O | 100.7 |
| C-C | C=CCO[C]=O + NC(=O)[CH]O | 78.1 |
| C-O | C=CCOC(=O)[CH]C(N)=O + hydroxyl radical ([OH]) | 87.7 |
| C-C | C=CCOC(=O)[CH]O + N[C]=O | 72.7 |
| C-N | C=CCOC(=O)C(O)[C]=O + amino radical ([NH2]) | 102.7 |
| C-H | [CH]=CCOC(=O)C(O)C(N)=O + hydrogen atom ([H]) | 111.7 |
| C-H | C=[C]COC(=O)C(O)C(N)=O + hydrogen atom ([H]) | 108.9 |
| C-H | C=C[CH]OC(=O)C(O)C(N)=O + hydrogen atom ([H]) | 84.3 |
| C-H | C=CCOC(=O)[C](O)C(N)=O + hydrogen atom ([H]) | 77.9 |
| O-H | C=CCOC(=O)C([O])C(N)=O + hydrogen atom ([H]) | 110.1 |
| N-H | C=CCOC(=O)C(O)C([NH])=O + hydrogen atom ([H]) | 115.6 |

C=CCOC(=O)C(O)C1CC1:

| bond | radicals formed | bond dissociation enthalpy (kcal/mol) |
| --- | --- | --- |
| C-C | vinyl radical ([CH]=C) + [CH2]OC(=O)C(O)C1CC1 | 100.0 |
| C-O | C=CC[O] + O=[C]C(O)C1CC1 | 102.1 |
| C-C | C=CCO[C]=O + O[CH]C1CC1 | 89.3 |
| C-O | C=CCOC(=O)[CH]C1CC1 + hydroxyl radical ([OH]) | 87.2 |
| C-C | C=CCOC(=O)[CH]O + [CH]1CC1 | 85.2 |
| C-H | [CH]=CCOC(=O)C(O)C1CC1 + hydrogen atom ([H]) | 111.4 |
| C-H | C=[C]COC(=O)C(O)C1CC1 + hydrogen atom ([H]) | 110.0 |
| C-H | C=C[CH]OC(=O)C(O)C1CC1 + hydrogen atom ([H]) | 83.7 |
| C-H | C=CCOC(=O)[C](O)C1CC1 + hydrogen atom ([H]) | 82.5 |
| O-H | C=CCOC(=O)C([O])C1CC1 + hydrogen atom ([H]) | 110.3 |
| C-H | C=CCOC(=O)C(O)[C]1CC1 + hydrogen atom ([H]) | 108.4 |
| C-H | C=CCOC(=O)C(O)C1[CH]C1 + hydrogen atom ([H]) | 109.0 |

C=CCOC(=O)C(O)C=C:

| bond | radicals formed | bond dissociation enthalpy (kcal/mol) |
| --- | --- | --- |
| C-C | vinyl radical ([CH]=C) + [CH2]OC(=O)C(O)C=C | 100.2 |
| C-O | allyl radical ([CH2]C=C) + C=CC(O)C([O])=O | 77.3 |
| C-C | C=CCO[C]=O + C=C[CH]O | 74.5 |
| C-O | C=C[CH]C(=O)OCC=C + hydroxyl radical ([OH]) | 78.9 |
| C-C | C=CCOC(=O)[CH]O + vinyl radical ([CH]=C) | 86.0 |
| C-H | [CH]=CCOC(=O)C(O)C=C + hydrogen atom ([H]) | 112.1 |
| C-H | C=[C]COC(=O)C(O)C=C + hydrogen atom ([H]) | 109.3 |
| C-H | C=C[CH]OC(=O)C(O)C=C + hydrogen atom ([H]) | 84.0 |
| C-H | C=CCOC(=O)[C](O)C=C + hydrogen atom ([H]) | 72.8 |
| O-H | C=CCOC(=O)C([O])C=C + hydrogen atom ([H]) | 111.0 |
| C-H | C=[C]C(O)C(=O)OCC=C + hydrogen atom ([H]) | 110.4 |
| C-H | [CH]=CC(O)C(=O)OCC=C + hydrogen atom ([H]) | 112.1 |

C=CCOC(=O)C(O)CO:

| bond | radicals formed | bond dissociation enthalpy (kcal/mol) |
| --- | --- | --- |
| C-C | vinyl radical ([CH]=C) + [CH2]OC(=O)C(O)CO | 100.3 |
| C-O | allyl radical ([CH2]C=C) + [O]C(=O)C(O)CO | 77.5 |
| C-O | C=CC[O] + O=[C]C(O)CO | 102.5 |
| C-C | C=CCO[C]=O + O[CH]CO | 90.2 |
| C-O | C=CCOC(=O)[CH]CO + hydroxyl radical ([OH]) | 91.9 |
| C-C | C=CCOC(=O)[CH]O + [CH2]O | 74.8 |
| C-O | [CH2]C(O)C(=O)OCC=C + hydroxyl radical ([OH]) | 97.1 |
| C-H | [CH]=CCOC(=O)C(O)CO + hydrogen atom ([H]) | 111.8 |
| C-H | C=[C]COC(=O)C(O)CO + hydrogen atom ([H]) | 109.9 |
| C-H | C=C[CH]OC(=O)C(O)CO + hydrogen atom ([H]) | 84.1 |
| C-H | C=CCOC(=O)[C](O)CO + hydrogen atom ([H]) | 86.2 |
| O-H | C=CCOC(=O)C([O])CO + hydrogen atom ([H]) | 110.7 |
| C-H | C=CCOC(=O)C(O)[CH]O + hydrogen atom ([H]) | 98.1 |
| O-H | C=CCOC(=O)C(O)C[O] + hydrogen atom ([H]) | 107.9 |

C=CCOC(=O)C(O)N(C)C:

| bond | radicals formed | bond dissociation enthalpy (kcal/mol) |
| --- | --- | --- |
| C-C | vinyl radical ([CH]=C) + [CH2]OC(=O)C(O)N(C)C | 100.5 |
| C-O | C=CC[O] + CN(C)C(O)[C]=O | 101.7 |
| C-C | C=CCO[C]=O + CN(C)[CH]O | 87.9 |
| C-O | C=CCOC(=O)[CH]N(C)C + hydroxyl radical ([OH]) | 81.9 |
| C-N | C=CCOC(=O)[CH]O + C[N]C | 68.8 |
| C-N | C=CCOC(=O)C(O)[N]C + methyl radical ([CH3]) | 82.3 |
| C-H | [CH]=CCOC(=O)C(O)N(C)C + hydrogen atom ([H]) | 112.3 |
| C-H | C=[C]COC(=O)C(O)N(C)C + hydrogen atom ([H]) | 109.5 |
| C-H | C=C[CH]OC(=O)C(O)N(C)C + hydrogen atom ([H]) | 84.2 |
| C-H | C=CCOC(=O)[C](O)N(C)C + hydrogen atom ([H]) | 82.4 |
| O-H | C=CCOC(=O)C([O])N(C)C + hydrogen atom ([H]) | 110.6 |
| C-H | [CH2]N(C)C(O)C(=O)OCC=C + hydrogen atom ([H]) | 94.6 |

C=CCOC(=O)C(O)NC(C)=O:

| bond | radicals formed | bond dissociation enthalpy (kcal/mol) |
| --- | --- | --- |
| C-C | vinyl radical ([CH]=C) + [CH2]OC(=O)C(O)NC(C)=O | 100.5 |
| C-O | allyl radical ([CH2]C=C) + CC(=O)NC(O)C([O])=O | 76.5 |
| C-O | C=CC[O] + CC(=O)NC(O)[C]=O | 102.5 |
| C-C | C=CCO[C]=O + CC(=O)N[CH]O | 85.5 |
| C-O | C=CCOC(=O)[CH]NC(C)=O + hydroxyl radical ([OH]) | 82.4 |
| C-N | C=CCOC(=O)[CH]O + CC([NH])=O | 84.2 |
| C-N | C=CCOC(=O)C([NH])O + acetyl radical (C[C]=O) | 98.2 |
| C-C | C=CCOC(=O)C(O)N[C]=O + methyl radical ([CH3]) | 91.0 |
| C-H | [CH]=CCOC(=O)C(O)NC(C)=O + hydrogen atom ([H]) | 112.0 |
| C-H | C=[C]COC(=O)C(O)NC(C)=O + hydrogen atom ([H]) | 109.5 |
| C-H | C=C[CH]OC(=O)C(O)NC(C)=O + hydrogen atom ([H]) | 84.3 |
| C-H | C=CCOC(=O)[C](O)NC(C)=O + hydrogen atom ([H]) | 80.1 |
| O-H | C=CCOC(=O)C([O])NC(C)=O + hydrogen atom ([H]) | 109.7 |
| N-H | C=CCOC(=O)C(O)[N]C(C)=O + hydrogen atom ([H]) | 109.8 |
| C-H | [CH2]C(=O)NC(O)C(=O)OCC=C + hydrogen atom ([H]) | 100.6 |